Electron affinities of radicals (calculated, isolated molecules, 298.15 K, from a machine-learned potential, ±0.5 kcal/mol)

radical: anion; electron affinity (kcal/mol)
- [NH]C(=O)c1cnon1: [NH-]C(=O)c1cnon1; 84.3
- [NH]C(=O)c1cnsc1: [NH-]C(=O)c1cnsc1; 76.5
- [NH]C(=O)c1nccnn1: [NH-]C(=O)c1nccnn1; 72.2
- [NH]C(=O)c1nnco1: [NH-]C(=O)c1nnco1; 81.7
- [NH]C(=O)c1nncs1: [NH-]C(=O)c1nncs1; 81.6
- [NH]C(=O)c1nnno1: [NH-]C(=O)c1nnno1; 91.1
- [NH]C(=O)c1nnon1: [NH-]C(=O)c1nnon1; 86.2
- [NH]C(=O)n1ccnn1: [NH-]C(=O)n1ccnn1; 86.9
- [NH]C(=O)n1cnnc1N: [NH-]C(=O)n1cnnc1N; 93.9
- [NH]c1nncn1C(N)=O: [NH-]c1nncn1C(N)=O; 62.4
- [NH]C(=O)n1nccn1: [NH-]C(=O)n1nccn1; 81.2